Bonds broken and formed, calculated (isolated molecules, 298.15 K, bond dissociation enthalpies in kJ/mol, machine-learned potential, ±2 kJ/mol)

C=CCc1ccccc1 (allylbenzene) + OO (hydrogen peroxide) → Oc1ccccc1 (phenol) + C=CCO (allyl alcohol): ΔH -219.1 kJ/mol
  broken: C-C in C=CCc1ccccc1 (allylbenzene) 368.5, O-O in OO (hydrogen peroxide) 209.5
  formed: C-O in Oc1ccccc1 (phenol) 465.9, C-O in C=CCO (allyl alcohol) 331.2

C=Cc1ccc2ccc(CC)nc2c1 + OO (hydrogen peroxide) → CO (methanol) + C=Cc1ccc2ccc(CO)nc2c1: ΔH -201.5 kJ/mol
  broken: C-C in C=Cc1ccc2ccc(CC)nc2c1 328.6, O-O in OO (hydrogen peroxide) 209.5
  formed: C-O in CO (methanol) 384.1, C-O in C=Cc1ccc2ccc(CO)nc2c1 355.5